## Calculated enthalpies of homolysis of c1cc2c(s1)CCO2 (isolated molecules, 298.15 K, ±1.9 kJ/mol)

bond,radicals formed,enthalpy of homolysis (kJ/mol)
C-H,[CH]1COc2ccsc21 + [H],344
C-H,[CH]1Cc2sccc2O1 + [H],395
C-H,[c]1csc2c1OCC2 + [H],489
C-H,[c]1cc2c(s1)CCO2 + [H],490